Conformers, calculated (isolated molecules, atoms numbered as in the SMILES, hydrogens last, machine-learned potential, ±0.1 kcal/mol)

CN(C)c1noc(CCC[C@@H]2CNCS2)n1

conformer: shape | energy above the lowest (kcal/mol)
- 1: C1-N2-C4-N5 -153°; O6-C7-C8-C9 -128°; C7-C8-C9-C10 74°; C8-C9-C10-C11 -70°; C9-C10-C11-C12 -64° | 0.00
- 2: C1-N2-C4-N5 -12°; O6-C7-C8-C9 -58°; C7-C8-C9-C10 -60°; C8-C9-C10-C11 177°; C9-C10-C11-C12 -75° | 0.07
- 3: C1-N2-C4-N5 152°; O6-C7-C8-C9 -68°; C7-C8-C9-C10 -51°; C8-C9-C10-C11 -58°; C9-C10-C11-C12 -62° | 0.40
- 4: C1-N2-C4-N5 -10°; O6-C7-C8-C9 -63°; C7-C8-C9-C10 -178°; C8-C9-C10-C11 -178°; C9-C10-C11-C12 -73° | 0.81
- 5: C1-N2-C4-N5 -11°; O6-C7-C8-C9 125°; C7-C8-C9-C10 -65°; C8-C9-C10-C11 175°; C9-C10-C11-C12 53° | 1.06

CN(C)c1nsc(OC(N)=O)n1

- 1: C1-N2-C4-N5 -11°; S6-C7-O8-C9 0°; C7-O8-C9-N10 -180°; O8-C9-N10-H19 -5° | 0.00
- 2: C1-N2-C4-N5 10°; S6-C7-O8-C9 177°; C7-O8-C9-N10 -4°; O8-C9-N10-H19 6°; hydrogen bond N10-H···N12 1.91 Å | 3.70
- 3: C1-N2-C4-N5 10°; S6-C7-O8-C9 -106°; C7-O8-C9-N10 -174°; O8-C9-N10-H19 172° | 4.15

CN(C)c1nscc1NS(=O)(=O)[C@@H]1N[C@H]2CCSC[C@@H]2N1

- 1: C1-N2-C4-N5 -19°; C7-C8-N9-S10 29°; C8-N9-S10-O11 -174°; N9-S10-C13-N14 65°; N14 on C15 equatorial; N21 on C20 equatorial | 0.00
- 2: C1-N2-C4-N5 111°; C7-C8-N9-S10 29°; C8-N9-S10-O11 -40°; N9-S10-C13-N14 48°; N14 on C15 equatorial; N21 on C20 equatorial | 0.63
- 3: C1-N2-C4-N5 111°; C7-C8-N9-S10 33°; C8-N9-S10-O11 -52°; N9-S10-C13-N14 170°; N14 on C15 equatorial; N21 on C20 equatorial | 0.88
- 4: C1-N2-C4-N5 19°; C7-C8-N9-S10 60°; C8-N9-S10-O11 79°; N9-S10-C13-N14 71°; N14 on C15 equatorial; N21 on C20 equatorial | 2.35
- 5: C1-N2-C4-N5 20°; C7-C8-N9-S10 45°; C8-N9-S10-O11 -179°; N9-S10-C13-N14 -162°; N14 on C15 equatorial; N21 on C20 equatorial; hydrogen bond N21-H···O11 2.23 Å | 3.16